## Conformers (calculated, isolated molecules, atoms numbered as in the SMILES, hydrogens last, from a machine-learned potential, ±0.1 kcal/mol)

### CP(C)[C@H](O)/C=C/C(=O)c1ccncc1

conformer,shape,energy above the lowest (kcal/mol)
1,C1-P2-C4-O5 51°; P2-C4-O5-H23 174°; P2-C4-C6-C7 111°; C6-C7-C8-O9 2°; C7-C8-C10-C11 -163°,0.00
2,C1-P2-C4-O5 52°; P2-C4-O5-H23 63°; P2-C4-C6-C7 118°; C6-C7-C8-O9 -10°; C7-C8-C10-C11 163°,0.03
3,C1-P2-C4-O5 -75°; P2-C4-O5-H23 -48°; P2-C4-C6-C7 117°; C6-C7-C8-O9 11°; C7-C8-C10-C11 20°,0.34
4,C1-P2-C4-O5 82°; P2-C4-O5-H23 42°; P2-C4-C6-C7 -97°; C6-C7-C8-O9 -156°; C7-C8-C10-C11 -147°,0.80
5,C1-P2-C4-O5 51°; P2-C4-O5-H23 -64°; P2-C4-C6-C7 125°; C6-C7-C8-O9 -157°; C7-C8-C10-C11 -145°,1.16

### CP(C)[C@H](O)/C=C\C(=O)c1ccncc1

conformer,shape,energy above the lowest (kcal/mol)
1,C1-P2-C4-O5 73°; P2-C4-O5-H23 50°; P2-C4-C6-C7 -98°; C6-C7-C8-O9 17°; C7-C8-C10-C11 -162°,0.00
2,C1-P2-C4-O5 176°; P2-C4-O5-H23 51°; P2-C4-C6-C7 -92°; C6-C7-C8-O9 2°; C7-C8-C10-C11 -21°,0.21
3,C1-P2-C4-O5 -55°; P2-C4-O5-H23 168°; P2-C4-C6-C7 -160°; C6-C7-C8-O9 -27°; C7-C8-C10-C11 -17°; hydrogen bond O5-H···O9 1.98 Å,0.31
4,C1-P2-C4-O5 -54°; P2-C4-O5-H23 167°; P2-C4-C6-C7 -162°; C6-C7-C8-O9 -25°; C7-C8-C10-C11 162°; hydrogen bond O5-H···O9 1.96 Å,0.31